Conformers, computed (gas phase, atoms numbered as in the SMILES, hydrogens last, ±0.1 kcal/mol):

N#C[C@@H](F)Cc1ccccc1

| conformer | shape | relative energy (kcal/mol) |
| --- | --- | --- |
| 1 | C2-C3-C5-C6 67°; C3-C5-C6-C7 89° | 0.00 |
| 2 | C2-C3-C5-C6 175°; C3-C5-C6-C7 85° | 0.44 |
| 3 | C2-C3-C5-C6 -58°; C3-C5-C6-C7 94° | 0.56 |

CNCN(CCCO)c1cnc(CN2CCCOC2)nc1C

| conformer | shape | relative energy (kcal/mol) |
| --- | --- | --- |
| 1 | C1-N2-C3-N4 -75°; N2-C3-N4-C5 -66°; C3-N4-C5-C6 91°; N4-C5-C6-C7 -129°; C5-C6-C7-O8 60°; C13 on N14 axial; hydrogen bond O8-H···N2 1.95 Å | 0.00 |
| 2 | C1-N2-C3-N4 59°; N2-C3-N4-C5 52°; C3-N4-C5-C6 59°; N4-C5-C6-C7 171°; C5-C6-C7-O8 180°; C13 on N14 axial | 0.63 |
| 3 | C1-N2-C3-N4 116°; N2-C3-N4-C5 -62°; C3-N4-C5-C6 -169°; N4-C5-C6-C7 176°; C5-C6-C7-O8 178°; C13 on N14 equatorial | 1.69 |
| 4 | C1-N2-C3-N4 -76°; N2-C3-N4-C5 150°; C3-N4-C5-C6 -85°; N4-C5-C6-C7 176°; C5-C6-C7-O8 -66°; C13 on N14 axial | 1.83 |
| 5 | C1-N2-C3-N4 -58°; N2-C3-N4-C5 171°; C3-N4-C5-C6 -164°; N4-C5-C6-C7 177°; C5-C6-C7-O8 -178°; C13 on N14 equatorial | 2.07 |

CP(C)[C@@H](O)Cn1cnnc1S(=O)(=O)c1c(Cl)c[nH]c1Cl

| conformer | shape | relative energy (kcal/mol) |
| --- | --- | --- |
| 1 | C1-P2-C4-O5 54°; P2-C4-O5-H29 80°; P2-C4-C6-N7 -42°; C4-C6-N7-C8 91°; N10-C11-S12-O13 -112°; hydrogen bond O5-H···O13 1.87 Å | 0.00 |
| 2 | C1-P2-C4-O5 60°; P2-C4-O5-H29 -140°; P2-C4-C6-N7 -165°; C4-C6-N7-C8 126°; N10-C11-S12-O13 134°; hydrogen bond O5-H···O14 2.09 Å | 0.77 |
| 3 | C1-P2-C4-O5 176°; P2-C4-O5-H29 -55°; P2-C4-C6-N7 170°; C4-C6-N7-C8 82°; N10-C11-S12-O13 -125° | 1.21 |
| 4 | C1-P2-C4-O5 69°; P2-C4-O5-H29 -142°; P2-C4-C6-N7 178°; C4-C6-N7-C8 85°; N10-C11-S12-O13 -127° | 1.59 |
| 5 | C1-P2-C4-O5 58°; P2-C4-O5-H29 -168°; P2-C4-C6-N7 96°; C4-C6-N7-C8 -111°; N10-C11-S12-O13 62°; hydrogen bond O5-H···O14 2.19 Å | 1.87 |